Bond lengths and angles of O=C(C[C@H]1CO1)SCC1CCC1, calculated (isolated molecules, atoms numbered as in the SMILES, hydrogens last)

| bond | length (Å) |
| --- | --- |
| O1=C2 | 1.208 |
| C2-C3 | 1.516 |
| C3-C4 | 1.501 |
| C4-C5 | 1.460 |
| C5-O6 | 1.431 |
| C2-S7 | 1.764 |
| S7-C8 | 1.807 |
| C8-C9 | 1.510 |
| C9-C10 | 1.547 |
| C10-C11 | 1.544 |
| C11-C12 | 1.545 |
| O6-C4 | 1.428 |
| C12-C9 | 1.544 |
| C3-H13 | 1.089 |
| C3-H14 | 1.093 |
| C4-H15 | 1.083 |
| C5-H16 | 1.082 |
| C5-H17 | 1.083 |
| C8-H18 | 1.089 |
| C8-H19 | 1.091 |
| C9-H20 | 1.090 |
| C10-H21 | 1.087 |
| C10-H22 | 1.091 |
| C11-H23 | 1.089 |
| C11-H24 | 1.087 |
| C12-H25 | 1.091 |
| C12-H26 | 1.087 |

| angle | value (degrees) |
| --- | --- |
| O1-C2-C3 | 122.6 |
| O1-C2-S7 | 123.8 |
| C3-C2-S7 | 113.6 |
| C2-C3-C4 | 110.8 |
| C3-C4-C5 | 120.9 |
| C3-C4-O6 | 115.5 |
| C5-C4-O6 | 59.4 |
| C4-C5-O6 | 59.2 |
| C5-O6-C4 | 61.4 |
| C2-S7-C8 | 99.4 |
| S7-C8-C9 | 112.8 |
| C8-C9-C10 | 117.7 |
| C8-C9-C12 | 119.0 |
| C10-C9-C12 | 88.2 |